Geometry and vibrations, computed (gas phase, Å, at the energy minimum):

CS[C@@]1(OC(F)(F)F)CCCCNC1, C8H14F3NOS

28
CS[C@@]1(OC(F)(F)F)CCCCNC1 C8H14F3NOS
H 0.479 0.574 -2.925
F 2.439 -3.078 0.422
O 1.118 -1.387 0.545
H 0.154 2.875 -2.335
C -0.076 -0.600 0.281
H -1.848 -2.505 2.984
F 2.043 -1.992 -1.389
C -0.363 -0.361 -1.202
F 0.525 -3.253 -0.545
H 1.434 0.824 -1.487
H -0.213 -1.294 -1.740
C 0.231 0.680 1.070
H -1.616 1.507 0.776
H -1.334 2.019 -1.988
H -0.874 3.577 -0.195
C -1.043 -1.895 2.582
H -0.133 -2.487 2.542
C -0.293 2.130 -1.672
C 0.407 0.785 -1.858
H -1.432 -0.148 -1.286
C 1.503 -2.405 -0.233
C -0.250 2.684 -0.250
N -0.649 1.798 0.835
H 0.243 0.422 2.130
H -0.903 -1.030 3.225
H 0.770 3.006 -0.026
H 1.247 0.985 0.816
S -1.565 -1.430 0.923

Harmonic vibrations (cm^-1): 43, 53, 66, 92, 125, 167, 170, 212, 240, 255, 269, 312, 333, 353, 378, 416, 457, 476, 520, 533, 612, 629, 651, 694, 722, 743, 786, 817, 868, 892, 893, 961, 971, 979, 988, 1038, 1056, 1061, 1104, 1135, 1191, 1193, 1208, 1221, 1247, 1273, 1278, 1289, 1322, 1351, 1356, 1367, 1385, 1400, 1402, 1409, 1473, 1484, 1491, 1492, 1496, 1499, 1507, 1515, 3016, 3029, 3039, 3046, 3052, 3056, 3066, 3082, 3086, 3099, 3131, 3146, 3152, 3541
Zero-point energy: 6.166 eV
Entropy at 298.15 K (vibrations below 60 cm^-1 counted as 60): 496.4 J/(mol K)
Rotational constants (GHz): 0.845, 0.498, 0.382

CC(=O)Oc1ccc2c(S(C)(=O)=O)c[nH]c2c1, C11H11NO4S

28
CC(=O)Oc1ccc2c(S(C)(=O)=O)c[nH]c2c1 C11H11NO4S
C -0.033 -0.527 -0.941
N 1.930 0.450 -1.452
C -1.024 -1.012 -0.080
H -1.715 1.094 -4.033
C 0.629 1.028 3.768
H 2.184 0.728 1.380
H -1.893 -1.519 -0.474
O -1.591 -2.266 -3.079
C 0.301 -0.225 1.782
C 1.344 0.093 -2.632
O -0.237 -1.113 -4.827
H -0.178 0.301 5.601
H -2.917 -0.182 -4.396
H -2.625 0.308 -2.702
H 2.823 0.898 -1.365
C 1.309 0.249 0.970
C -2.176 0.175 -3.683
S -0.945 -1.088 -3.581
H -1.584 -1.212 1.984
H 1.575 0.264 5.506
H 0.747 1.822 5.730
O 0.754 2.061 3.173
H 1.813 0.271 -3.584
C 0.693 0.850 5.254
C 0.141 -0.506 -2.367
O 0.410 -0.178 3.169
C 1.114 0.087 -0.400
C -0.849 -0.849 1.280

Harmonic vibrations (cm^-1): 20, 40, 52, 68, 82, 96, 112, 181, 217, 225, 254, 291, 313, 338, 344, 376, 406, 437, 464, 489, 518, 527, 565, 592, 619, 627, 631, 693, 758, 771, 787, 823, 839, 854, 859, 923, 966, 971, 974, 977, 1031, 1039, 1070, 1109, 1145, 1164, 1178, 1249, 1259, 1268, 1317, 1348, 1352, 1368, 1375, 1409, 1431, 1460, 1463, 1480, 1487, 1487, 1539, 1563, 1630, 1675, 1821, 3058, 3067, 3143, 3163, 3174, 3184, 3202, 3216, 3220, 3272, 3679
Zero-point energy: 5.714 eV
Entropy at 298.15 K (vibrations below 60 cm^-1 counted as 60): 534.6 J/(mol K)
Rotational constants (GHz): 1.278, 0.197, 0.183